**Computed conformers (gas phase, atoms numbered as in the SMILES, hydrogens last, ±0.4 kJ/mol)**

CC(=O)[C@H](N)CCN:

conformer	shape	energy above the lowest (kJ/mol)
1	C1-C2-C4-N5 -176°; C2-C4-N5-H13 -65°; C2-C4-C6-C7 -174°; C4-C6-C7-N8 -76°; C6-C7-N8-H19 -175°; hydrogen bond N8-H···N5 2.26 Å	0.00
2	C1-C2-C4-N5 -135°; C2-C4-N5-H13 67°; C2-C4-C6-C7 -56°; C4-C6-C7-N8 -58°; C6-C7-N8-H19 -60°	1.08
3	C1-C2-C4-N5 -178°; C2-C4-N5-H13 -69°; C2-C4-C6-C7 176°; C4-C6-C7-N8 53°; C6-C7-N8-H19 53°	2.12
4	C1-C2-C4-N5 -162°; C2-C4-N5-H13 -46°; C2-C4-C6-C7 -172°; C4-C6-C7-N8 -75°; C6-C7-N8-H19 48°; hydrogen bond N8-H···N5 2.28 Å	3.59
5	C1-C2-C4-N5 -175°; C2-C4-N5-H13 -59°; C2-C4-C6-C7 -174°; C4-C6-C7-N8 180°; C6-C7-N8-H19 -71°	3.85

CC(=O)[C@H](N)CCl:

conformer	shape	energy above the lowest (kJ/mol)
1	C1-C2-C4-N5 174°; C2-C4-N5-H12 -69°; C2-C4-C6-Cl7 59°	0.00
2	C1-C2-C4-N5 -63°; C2-C4-N5-H12 -70°; C2-C4-C6-Cl7 -176°	2.69
3	C1-C2-C4-N5 -122°; C2-C4-N5-H12 -174°; C2-C4-C6-Cl7 -65°	3.79
4	C1-C2-C4-N5 17°; C2-C4-N5-H12 -169°; C2-C4-C6-Cl7 -175°	5.33
5	C1-C2-C4-N5 -38°; C2-C4-N5-H12 70°; C2-C4-C6-Cl7 -174°	6.18

CC(=O)[C@H](N)COc1ccccc1:

conformer	shape	energy above the lowest (kJ/mol)
1	C1-C2-C4-N5 171°; C2-C4-N5-H18 -71°; C2-C4-C6-O7 57°; C4-C6-O7-C8 180°; C6-O7-C8-C9 179°	0.00
2	C1-C2-C4-N5 -146°; C2-C4-N5-H18 -37°; C2-C4-C6-O7 -57°; C4-C6-O7-C8 -178°; C6-O7-C8-C9 177°	2.42
3	C1-C2-C4-N5 -57°; C2-C4-N5-H18 176°; C2-C4-C6-O7 -177°; C4-C6-O7-C8 -177°; C6-O7-C8-C9 -2°	4.33
4	C1-C2-C4-N5 -138°; C2-C4-N5-H18 -165°; C2-C4-C6-O7 -63°; C4-C6-O7-C8 -179°; C6-O7-C8-C9 178°	5.16